# Geometry (calculated, isolated molecules, Å, at the energy minimum)

## C=C[C@H](C=O)OC/C=C\Cl, C7H9ClO2

19
C=C[C@H](C=O)OC/C=C\Cl C7H9ClO2
H 0.86 -0.13 -2.60
O 0.94 0.29 0.15
C -0.38 0.35 0.63
H 1.16 2.62 0.67
C -0.70 1.75 1.08
H -1.71 1.88 1.47
Cl -1.05 -3.01 -1.37
C 1.20 -0.91 -0.57
H -1.11 0.03 -0.12
C -0.53 -0.56 1.84
H 2.28 -0.95 -0.67
H 0.88 -1.78 0.01
H -0.13 3.74 1.39
H -0.84 -1.67 -3.31
C 0.55 -0.90 -1.91
C -0.40 -1.73 -2.33
H 0.41 -0.74 2.40
C 0.16 2.76 1.05
O -1.58 -1.03 2.20

Rotational constants (GHz): 1.691, 0.690, 0.554

## C=C[C@H](C=O)OC/C=C/NC(C)=O, C9H13NO3

26
C=C[C@H](C=O)OC/C=C/NC(C)=O C9H13NO3
H -0.27 1.82 0.96
C 0.62 1.21 0.99
H 3.92 3.26 1.62
C 1.78 3.32 1.22
H -0.58 -3.87 -3.51
H 1.49 -0.71 0.93
C 0.58 -0.12 0.90
H -1.54 -0.15 0.81
O 0.76 3.97 1.20
O -0.69 -1.54 -0.50
C -1.87 -2.28 -0.71
H -2.13 -2.86 0.18
C -1.71 -3.19 -1.89
H -2.73 -0.41 -1.53
H 3.41 4.37 0.35
O -4.18 -1.59 -0.76
H 0.21 -2.56 -2.47
H -0.83 -1.60 1.55
C -0.63 -3.20 -2.67
C -3.03 -1.34 -1.01
C -0.70 -0.86 0.75
H 3.10 4.78 2.03
C 3.15 3.96 1.32
H -2.56 -3.83 -2.09
N 1.79 1.95 1.14
H 2.67 1.46 1.17

Rotational constants (GHz): 1.688, 0.253, 0.234

## C=C[C@H](C=O)OC/C=C\NC(C)=O, C9H13NO3

26
C=C[C@H](C=O)OC/C=C\NC(C)=O C9H13NO3
H 1.93 -0.59 -2.20
H 1.10 1.78 1.86
H -1.37 0.16 -0.39
C 1.09 -0.02 -1.77
H -2.31 -0.68 -2.26
H -0.08 0.07 3.10
C 1.35 0.48 -0.36
H -3.98 -0.78 -1.66
C 3.72 0.62 0.39
C -2.56 -1.53 -0.27
C -1.22 -0.63 1.52
O 0.30 1.35 -0.00
O 0.07 0.16 -2.37
C 2.69 1.14 -0.26
H 4.68 1.12 0.42
O -2.94 -2.47 0.40
H -3.16 -2.25 -2.17
H 2.78 2.10 -0.77
N -1.71 -0.57 0.22
H -0.54 2.32 1.53
H -1.58 -1.49 2.06
H 3.64 -0.32 0.91
C -0.38 0.25 2.07
H 1.35 -0.42 0.28
C -3.02 -1.29 -1.69
C 0.15 1.49 1.41

Rotational constants (GHz): 1.262, 0.501, 0.409

## C=C[C@H](C=O)OC/C=C/OC(C)=O, C9H12O4

25
C=C[C@H](C=O)OC/C=C/OC(C)=O C9H12O4
C -1.00 -1.76 -0.02
H -1.18 -1.36 0.99
C -1.60 -4.10 -0.67
H 0.64 1.02 1.61
C 1.05 1.02 0.61
H 0.73 5.45 0.63
H -3.01 -2.61 -0.22
C 0.90 4.59 -0.02
H 1.83 0.02 -1.05
C -1.96 -2.88 -0.30
O 0.32 -2.23 -0.15
H 1.87 4.66 -0.50
C 1.43 -0.07 -0.05
C 1.27 -1.43 0.54
O 0.49 3.25 1.94
O -2.17 0.17 -0.85
H -0.71 -0.70 -1.94
H 2.20 -1.99 0.48
C 0.82 3.34 0.79
H 0.13 4.56 -0.80
H 0.99 -1.34 1.60
H -2.34 -4.86 -0.88
H -0.55 -4.37 -0.76
O 1.16 2.26 0.03
C -1.31 -0.65 -1.01

Rotational constants (GHz): 1.732, 0.351, 0.317